Conformers (computed, isolated molecules, atoms numbered as in the SMILES, hydrogens last, ±0.1 kcal/mol):

FC(F)(F)c1ccc(/C=C\OCS)cc1:

{"conformer": "1", "shape": "F1-C2-C5-C6 -171°; C7-C8-C9-C10 -3°; C9-C10-O11-C12 -178°; C10-O11-C12-S13 69°; O11-C12-S13-H22 66°", "relative_energy_kcal_per_mol": 0.00}
{"conformer": "2", "shape": "F1-C2-C5-C6 -74°; C7-C8-C9-C10 -176°; C9-C10-O11-C12 176°; C10-O11-C12-S13 -69°; O11-C12-S13-H22 -68°", "relative_energy_kcal_per_mol": 0.01}
{"conformer": "3", "shape": "F1-C2-C5-C6 -111°; C7-C8-C9-C10 -178°; C9-C10-O11-C12 165°; C10-O11-C12-S13 -78°; O11-C12-S13-H22 79°", "relative_energy_kcal_per_mol": 0.71}
{"conformer": "4", "shape": "F1-C2-C5-C6 97°; C7-C8-C9-C10 0°; C9-C10-O11-C12 -169°; C10-O11-C12-S13 78°; O11-C12-S13-H22 -78°", "relative_energy_kcal_per_mol": 0.72}
{"conformer": "5", "shape": "F1-C2-C5-C6 -178°; C7-C8-C9-C10 -177°; C9-C10-O11-C12 166°; C10-O11-C12-S13 -78°; O11-C12-S13-H22 78°", "relative_energy_kcal_per_mol": 0.74}

C[S@](=O)N[C@@H](C(=O)O)c1cccs1:

{"conformer": "1", "shape": "C1-S2-N4-C5 74°; S2-N4-C5-C6 132°; N4-C5-C6-O7 2°; C5-C6-O8-H19 -180°; N4-C5-C9-C10 -34°; hydrogen bond N4-H···O7 2.12 Å", "relative_energy_kcal_per_mol": 0.00}
{"conformer": "2", "shape": "C1-S2-N4-C5 177°; S2-N4-C5-C6 -87°; N4-C5-C6-O7 -140°; C5-C6-O8-H19 1°; N4-C5-C9-C10 -103°; hydrogen bond O8-H···O3 1.71 Å", "relative_energy_kcal_per_mol": 0.95}
{"conformer": "3", "shape": "C1-S2-N4-C5 81°; S2-N4-C5-C6 81°; N4-C5-C6-O7 31°; C5-C6-O8-H19 -179°; N4-C5-C9-C10 -89°", "relative_energy_kcal_per_mol": 1.16}
{"conformer": "4", "shape": "C1-S2-N4-C5 76°; S2-N4-C5-C6 107°; N4-C5-C6-O7 17°; C5-C6-O8-H19 -178°; N4-C5-C9-C10 -70°; hydrogen bond N4-H···O7 2.19 Å", "relative_energy_kcal_per_mol": 1.37}
{"conformer": "5", "shape": "C1-S2-N4-C5 -175°; S2-N4-C5-C6 70°; N4-C5-C6-O7 22°; C5-C6-O8-H19 -177°; N4-C5-C9-C10 135°", "relative_energy_kcal_per_mol": 2.96}

COc1ncc(NC(=O)Nc2nnoc2CO)nn1:

{"conformer": "1", "shape": "C1-O2-C3-N4 -180°; C5-C6-N7-C8 -176°; C6-N7-C8-O9 176°; N7-C8-N10-C11 173°; C8-N10-C11-N12 -136°; hydrogen bond N10-H···N18 1.89 Å; hydrogen bond O17-H···O9 1.95 Å", "relative_energy_kcal_per_mol": 0.00}
{"conformer": "2", "shape": "C1-O2-C3-N4 -1°; C5-C6-N7-C8 173°; C6-N7-C8-O9 -174°; N7-C8-N10-C11 -172°; C8-N10-C11-N12 134°; hydrogen bond N10-H···N18 1.90 Å; hydrogen bond O17-H···O9 1.95 Å", "relative_energy_kcal_per_mol": 1.90}
{"conformer": "3", "shape": "C1-O2-C3-N4 -1°; C5-C6-N7-C8 177°; C6-N7-C8-O9 -180°; N7-C8-N10-C11 175°; C8-N10-C11-N12 -148°; hydrogen bond N10-H···N18 1.91 Å; hydrogen bond O17-H···O9 1.89 Å", "relative_energy_kcal_per_mol": 2.78}
{"conformer": "4", "shape": "C1-O2-C3-N4 180°; C5-C6-N7-C8 10°; C6-N7-C8-O9 -6°; N7-C8-N10-C11 167°; C8-N10-C11-N12 -134°; hydrogen bond O17-H···O9 1.90 Å", "relative_energy_kcal_per_mol": 3.65}
{"conformer": "5", "shape": "C1-O2-C3-N4 -180°; C5-C6-N7-C8 0°; C6-N7-C8-O9 0°; N7-C8-N10-C11 0°; C8-N10-C11-N12 -1°; hydrogen bond N7-H···N12 1.98 Å; hydrogen bond N10-H···O17 2.18 Å", "relative_energy_kcal_per_mol": 4.88}

COC(=O)C[P@](C)[C@H]1CCC[C@H]1/C=N\O:

{"conformer": "1", "shape": "C1-O2-C3-O4 0°; O2-C3-C5-P6 -100°; C3-C5-P6-C7 44°; C5-P6-C8-C9 177°; C11-C12-C13-N14 -122°", "relative_energy_kcal_per_mol": 0.00}
{"conformer": "2", "shape": "C1-O2-C3-O4 0°; O2-C3-C5-P6 -98°; C3-C5-P6-C7 45°; C5-P6-C8-C9 178°; C11-C12-C13-N14 -85°", "relative_energy_kcal_per_mol": 0.42}
{"conformer": "3", "shape": "C1-O2-C3-O4 -2°; O2-C3-C5-P6 -101°; C3-C5-P6-C7 -81°; C5-P6-C8-C9 161°; C11-C12-C13-N14 -134°", "relative_energy_kcal_per_mol": 1.37}
{"conformer": "4", "shape": "C1-O2-C3-O4 -1°; O2-C3-C5-P6 -95°; C3-C5-P6-C7 -74°; C5-P6-C8-C9 174°; C11-C12-C13-N14 -129°", "relative_energy_kcal_per_mol": 1.59}
{"conformer": "5", "shape": "C1-O2-C3-O4 -1°; O2-C3-C5-P6 -94°; C3-C5-P6-C7 52°; C5-P6-C8-C9 177°; C11-C12-C13-N14 29°", "relative_energy_kcal_per_mol": 3.54}

COC(=O)C[P@](C)[C@H]1CCC[C@@H]1/C=N/O:

{"conformer": "1", "shape": "C1-O2-C3-O4 -1°; O2-C3-C5-P6 88°; C3-C5-P6-C7 39°; C5-P6-C8-C9 170°; C11-C12-C13-N14 124°", "relative_energy_kcal_per_mol": 0.00}
{"conformer": "2", "shape": "C1-O2-C3-O4 0°; O2-C3-C5-P6 -93°; C3-C5-P6-C7 59°; C5-P6-C8-C9 -179°; C11-C12-C13-N14 -7°", "relative_energy_kcal_per_mol": 0.93}
{"conformer": "3", "shape": "C1-O2-C3-O4 -3°; O2-C3-C5-P6 -164°; C3-C5-P6-C7 177°; C5-P6-C8-C9 162°; C11-C12-C13-N14 -121°", "relative_energy_kcal_per_mol": 1.08}
{"conformer": "4", "shape": "C1-O2-C3-O4 2°; O2-C3-C5-P6 101°; C3-C5-P6-C7 63°; C5-P6-C8-C9 176°; C11-C12-C13-N14 112°", "relative_energy_kcal_per_mol": 1.39}
{"conformer": "5", "shape": "C1-O2-C3-O4 -2°; O2-C3-C5-P6 -96°; C3-C5-P6-C7 -83°; C5-P6-C8-C9 -77°; C11-C12-C13-N14 126°", "relative_energy_kcal_per_mol": 2.53}

CC(=O)CCC(=N)OC[C@H]1CO1:

{"conformer": "1", "shape": "C1-C2-C4-C5 -147°; C2-C4-C5-C6 79°; C4-C5-C6-N7 137°; C5-C6-O8-C9 179°; C6-O8-C9-C10 177°", "relative_energy_kcal_per_mol": 0.00}
{"conformer": "2", "shape": "C1-C2-C4-C5 -165°; C2-C4-C5-C6 74°; C4-C5-C6-N7 -95°; C5-C6-O8-C9 -175°; C6-O8-C9-C10 178°", "relative_energy_kcal_per_mol": 1.00}
{"conformer": "3", "shape": "C1-C2-C4-C5 -167°; C2-C4-C5-C6 74°; C4-C5-C6-N7 -95°; C5-C6-O8-C9 -177°; C6-O8-C9-C10 -80°", "relative_energy_kcal_per_mol": 1.31}
{"conformer": "4", "shape": "C1-C2-C4-C5 -164°; C2-C4-C5-C6 58°; C4-C5-C6-N7 -149°; C5-C6-O8-C9 -177°; C6-O8-C9-C10 76°", "relative_energy_kcal_per_mol": 1.67}
{"conformer": "5", "shape": "C1-C2-C4-C5 178°; C2-C4-C5-C6 179°; C4-C5-C6-N7 -118°; C5-C6-O8-C9 -179°; C6-O8-C9-C10 -80°", "relative_energy_kcal_per_mol": 1.76}